## Conformers (computed, isolated molecules, atoms numbered as in the SMILES, hydrogens last, machine-learned potential, ±0.1 kcal/mol)

### O=C(OC1NCCCN1)c1ccccc1

| conformer | shape | ΔE (kcal/mol) |
| --- | --- | --- |
| 1 | O1-C2-O3-C4 2°; C2-O3-C4-N5 -69°; O1-C2-C10-C11 2°; O3 on C4 axial | 0.00 |
| 2 | O1-C2-O3-C4 -2°; C2-O3-C4-N5 -166°; O1-C2-C10-C11 178°; O3 on C4 equatorial; hydrogen bond N9-H···O1 2.30 Å | 1.86 |
| 3 | O1-C2-O3-C4 0°; C2-O3-C4-N5 -65°; O1-C2-C10-C11 180°; O3 on C4 equatorial; hydrogen bond N5-H···O1 2.25 Å; hydrogen bond N9-H···O1 2.25 Å | 3.56 |
| 4 | O1-C2-O3-C4 -3°; C2-O3-C4-N5 140°; O1-C2-C10-C11 1°; O3 on C4 equatorial | 4.66 |

### O=C(OC1NCCN1)[C@H]1CC[C@H]2CN[C@H]3S[C@H]3[C@H]2CC1

| conformer | shape | ΔE (kcal/mol) |
| --- | --- | --- |
| 1 | O1-C2-O3-C4 3°; C2-O3-C4-N5 -172°; O1-C2-C9-C10 26° | 0.00 |
| 2 | O1-C2-O3-C4 2°; C2-O3-C4-N5 -172°; O1-C2-C9-C10 22° | 0.02 |
| 3 | O1-C2-O3-C4 5°; C2-O3-C4-N5 -68°; O1-C2-C9-C10 154°; hydrogen bond N5-H···O1 2.30 Å | 2.47 |
| 4 | O1-C2-O3-C4 4°; C2-O3-C4-N5 68°; O1-C2-C9-C10 148° | 3.03 |
| 5 | O1-C2-O3-C4 -7°; C2-O3-C4-N5 -76°; O1-C2-C9-C10 -29° | 3.52 |

### O=C(OC1NCCN1)[C@H]1CC[C@H]2CN[C@H]3S[C@@H]3[C@H]2CC1

| conformer | shape | ΔE (kcal/mol) |
| --- | --- | --- |
| 1 | O1-C2-O3-C4 -4°; C2-O3-C4-N5 174°; O1-C2-C9-C10 -30° | 0.00 |
| 2 | O1-C2-O3-C4 2°; C2-O3-C4-N5 74°; O1-C2-C9-C10 -20° | 0.28 |
| 3 | O1-C2-O3-C4 3°; C2-O3-C4-N5 174°; O1-C2-C9-C10 -62° | 0.64 |
| 4 | O1-C2-O3-C4 4°; C2-O3-C4-N5 86°; O1-C2-C9-C10 -21° | 2.74 |
| 5 | O1-C2-O3-C4 6°; C2-O3-C4-N5 86°; O1-C2-C9-C10 127° | 3.31 |

### O=C(OC1NCCN1)[C@H]1CC[C@H]2CN[C@@H]3S[C@H]3[C@@H]2CC1

| conformer | shape | ΔE (kcal/mol) |
| --- | --- | --- |
| 1 | O1-C2-O3-C4 0°; C2-O3-C4-N5 -170°; O1-C2-C9-C10 -11°; C11 on C12 equatorial; S16 on C15 equatorial; S16 on C17 equatorial; C19 on C18 equatorial | 0.00 |
| 2 | O1-C2-O3-C4 0°; C2-O3-C4-N5 73°; O1-C2-C9-C10 -32°; C11 on C12 equatorial; S16 on C15 equatorial; S16 on C17 equatorial; C19 on C18 equatorial | 0.02 |
| 3 | O1-C2-O3-C4 -5°; C2-O3-C4-N5 -74°; O1-C2-C9-C10 -33°; C11 on C12 equatorial; S16 on C15 equatorial; S16 on C17 equatorial; C19 on C18 equatorial | 0.47 |
| 4 | O1-C2-O3-C4 8°; C2-O3-C4-N5 -160°; O1-C2-C9-C10 -91°; C11 on C12 equatorial; S16 on C15 equatorial; S16 on C17 equatorial; C19 on C18 equatorial | 2.02 |
| 5 | O1-C2-O3-C4 3°; C2-O3-C4-N5 -165°; O1-C2-C9-C10 -18°; C11 on C12 equatorial; S16 on C15 equatorial; S16 on C17 equatorial; C19 on C18 equatorial | 2.38 |

### O=C(O[C@H]1O[C@@H]2[C@H](CCS1)C[C@H]1CSCC[C@H]12)c1ccccc1

| conformer | shape | ΔE (kcal/mol) |
| --- | --- | --- |
| 1 | O1-C2-O3-C4 4°; C2-O3-C4-O5 83°; O1-C2-C18-C19 -176°; C11 on C12 equatorial; C6 on C17 axial | 0.00 |
| 2 | O1-C2-O3-C4 6°; C2-O3-C4-O5 76°; O1-C2-C18-C19 2°; C11 on C12 axial; C6 on C17 equatorial | 0.19 |
| 3 | O1-C2-O3-C4 4°; C2-O3-C4-O5 76°; O1-C2-C18-C19 180°; C11 on C12 axial; C6 on C17 equatorial | 0.20 |
| 4 | O1-C2-O3-C4 4°; C2-O3-C4-O5 75°; O1-C2-C18-C19 -2° | 2.74 |
| 5 | O1-C2-O3-C4 3°; C2-O3-C4-O5 80°; O1-C2-C18-C19 -177° | 3.08 |

### O=C(O[C@H]1OCC[C@H]1/N=C\c1ncon1)c1cccnc1

| conformer | shape | ΔE (kcal/mol) |
| --- | --- | --- |
| 1 | O1-C2-O3-C4 2°; C2-O3-C4-O5 145°; C7-C8-N9-C10 -168°; N9-C10-C11-N12 1°; O1-C2-C16-C17 -1° | 0.00 |
| 2 | O1-C2-O3-C4 -6°; C2-O3-C4-O5 149°; C7-C8-N9-C10 -92°; N9-C10-C11-N12 -171°; O1-C2-C16-C17 -2° | 0.42 |
| 3 | O1-C2-O3-C4 -1°; C2-O3-C4-O5 97°; C7-C8-N9-C10 -171°; N9-C10-C11-N12 1°; O1-C2-C16-C17 -1° | 0.84 |
| 4 | O1-C2-O3-C4 -4°; C2-O3-C4-O5 100°; C7-C8-N9-C10 -170°; N9-C10-C11-N12 2°; O1-C2-C16-C17 -179° | 0.85 |
| 5 | O1-C2-O3-C4 0°; C2-O3-C4-O5 167°; C7-C8-N9-C10 -136°; N9-C10-C11-N12 -150°; O1-C2-C16-C17 -178° | 1.64 |